Vibrations (computed, isolated molecules, harmonic)

C=C(C)/C(O)=C\C(=O)CC(=O)O, C8H10O4:

Harmonic vibrations (cm^-1): 22, 39, 64, 81, 125, 165, 175, 214, 245, 294, 315, 359, 406, 460, 495, 505, 576, 633, 649, 677, 743, 768, 797, 854, 869, 894, 939, 959, 964, 979, 1032, 1076, 1107, 1206, 1219, 1250, 1279, 1322, 1373, 1411, 1434, 1440, 1456, 1480, 1488, 1504, 1642, 1683, 1726, 1836, 3044, 3044, 3119, 3127, 3147, 3148, 3199, 3241, 3420, 3799
Zero-point energy: 452 kJ/mol
Entropy at 298.15 K (vibrations below 60 cm^-1 counted as 60): 468.2 J/(mol K)
Rotational constants (GHz): 2.041, 0.452, 0.399

C=C(C)/C(O)=C\C(=O)CCC(C)=O, C10H14O3:

Harmonic vibrations (cm^-1): 17, 27, 50, 67, 85, 95, 110, 149, 169, 181, 233, 247, 266, 311, 337, 428, 455, 470, 473, 560, 584, 592, 664, 717, 745, 757, 775, 856, 862, 930, 932, 948, 960, 982, 1032, 1068, 1075, 1075, 1126, 1180, 1191, 1215, 1242, 1302, 1319, 1349, 1394, 1406, 1412, 1437, 1453, 1462, 1467, 1476, 1486, 1487, 1504, 1656, 1692, 1743, 1772, 3041, 3042, 3045, 3050, 3073, 3090, 3116, 3116, 3146, 3146, 3164, 3187, 3239, 3808
Zero-point energy: 582 kJ/mol
Entropy at 298.15 K (vibrations below 60 cm^-1 counted as 60): 521.2 J/(mol K)
Rotational constants (GHz): 1.985, 0.297, 0.273

C=C(C)/C(O)=C\C(=O)CCO, C8H12O3:

Harmonic vibrations (cm^-1): 31, 45, 76, 110, 167, 173, 188, 227, 245, 276, 317, 343, 443, 457, 478, 555, 566, 594, 671, 697, 746, 769, 852, 893, 906, 935, 961, 986, 1032, 1062, 1076, 1095, 1105, 1211, 1218, 1237, 1262, 1329, 1390, 1399, 1408, 1434, 1438, 1449, 1456, 1486, 1504, 1511, 1652, 1689, 1736, 3025, 3031, 3042, 3077, 3106, 3117, 3145, 3146, 3190, 3239, 3789, 3806
Zero-point energy: 500 kJ/mol
Entropy at 298.15 K (vibrations below 60 cm^-1 counted as 60): 456.7 J/(mol K)
Rotational constants (GHz): 2.071, 0.579, 0.512

C=C(C)/C(O)=C\C(=O)CCOC, C9H14O3:

Harmonic vibrations (cm^-1): 26, 45, 62, 82, 104, 123, 156, 174, 189, 233, 235, 247, 305, 324, 338, 442, 472, 490, 570, 585, 666, 728, 747, 774, 810, 860, 932, 956, 963, 1000, 1032, 1068, 1075, 1076, 1122, 1175, 1184, 1214, 1225, 1231, 1248, 1310, 1316, 1359, 1407, 1428, 1439, 1454, 1469, 1485, 1486, 1500, 1504, 1514, 1529, 1656, 1692, 1744, 2993, 3004, 3038, 3040, 3040, 3049, 3083, 3116, 3139, 3145, 3146, 3187, 3239, 3809
Zero-point energy: 572 kJ/mol
Entropy at 298.15 K (vibrations below 60 cm^-1 counted as 60): 497.6 J/(mol K)
Rotational constants (GHz): 2.272, 0.354, 0.326

C=C(C)/C(O)=C\C(=O)CCl, C7H9ClO2:

Harmonic vibrations (cm^-1): 25, 45, 82, 118, 157, 182, 188, 246, 287, 334, 380, 452, 488, 538, 596, 658, 667, 744, 777, 805, 860, 929, 935, 959, 971, 1033, 1076, 1122, 1194, 1220, 1267, 1282, 1346, 1410, 1438, 1455, 1468, 1486, 1504, 1653, 1689, 1740, 3043, 3086, 3118, 3146, 3147, 3175, 3202, 3240, 3804
Zero-point energy: 387 kJ/mol
Entropy at 298.15 K (vibrations below 60 cm^-1 counted as 60): 440.4 J/(mol K)
Rotational constants (GHz): 2.077, 0.600, 0.532

C=C(C)/C(O)=C\C(=O)CN(C)C, C9H15NO2:

Harmonic vibrations (cm^-1): 23, 42, 66, 99, 113, 161, 182, 187, 239, 255, 259, 283, 323, 349, 378, 389, 446, 474, 495, 566, 614, 668, 672, 745, 780, 875, 893, 930, 946, 968, 993, 1032, 1072, 1075, 1078, 1122, 1137, 1184, 1207, 1210, 1263, 1301, 1314, 1339, 1378, 1406, 1433, 1444, 1449, 1465, 1483, 1485, 1492, 1504, 1505, 1507, 1518, 1652, 1690, 1741, 2945, 2949, 2966, 3039, 3052, 3077, 3078, 3115, 3123, 3125, 3143, 3146, 3207, 3238, 3807
Zero-point energy: 604 kJ/mol
Entropy at 298.15 K (vibrations below 60 cm^-1 counted as 60): 487.5 J/(mol K)
Rotational constants (GHz): 1.804, 0.474, 0.440